Molecules in contact (calculated, isolated molecules, best geometry found, against the relaxed molecules far apart, ±0.004 eV):

pair: binding energy (eV)
- O=C(Cl)CCO with CBr: 0.159
- C=C=CCCl with CC(=O)O: 0.223
- N#CC[P@@H]CCl with C1CCOC1: 0.234
- CC(O)(O)Br with C#C: 0.260
- CN(C)CCCl with N#Cc1ccccc1: 0.279
- C1CN1 with ClC(Cl)Cl: 0.293

16
O=C(Cl)CCO and CBr, binding energy 0.159 eV
O -1.23 -0.57 -1.78
C -1.62 -1.39 -1.01
Cl -2.14 -3.00 -1.58
C -1.72 -1.24 0.48
C -1.27 0.14 0.93
O 0.10 0.35 0.70
H -2.76 -1.44 0.76
H -1.11 -2.02 0.93
H -1.43 0.22 2.01
H -1.88 0.90 0.44
H 0.23 0.47 -0.25
C 3.06 1.55 -0.16
Br 2.15 1.20 -1.84
H 3.23 2.62 -0.10
H 3.99 1.00 -0.17
H 2.40 1.22 0.63

18
C=C=CCCl and CC(=O)O, binding energy 0.223 eV
C -2.09 0.04 -1.17
C -1.24 -0.91 -1.43
C -0.37 -1.86 -1.66
C 1.09 -1.58 -1.82
Cl 2.02 -2.28 -0.43
H -2.60 0.57 -1.96
H -2.30 0.30 -0.14
H -0.69 -2.89 -1.73
H 1.30 -0.52 -1.83
H 1.51 -2.05 -2.70
C 0.26 2.29 2.19
C 0.23 0.86 1.74
O -0.74 0.14 1.77
O 1.42 0.46 1.27
H -0.73 2.60 2.50
H 0.96 2.39 3.01
H 0.62 2.92 1.38
H 1.35 -0.46 1.00

24
N#CC[P@@H]CCl and C1CCOC1, binding energy 0.234 eV
N 1.18 3.00 0.63
C 1.00 2.56 1.69
C 0.72 1.94 2.98
P -0.15 0.30 2.82
C -1.53 0.82 1.72
Cl -2.66 1.84 2.66
H 1.65 1.79 3.52
H 0.09 2.60 3.57
H 0.66 -0.21 1.79
H -2.07 -0.06 1.38
H -1.20 1.40 0.87
C 0.95 -0.74 -2.38
C 0.10 -1.98 -2.57
C -0.38 -2.25 -1.14
O -0.42 -0.98 -0.48
C 0.14 0.02 -1.34
H 1.10 -0.17 -3.29
H 1.93 -1.00 -1.97
H -0.75 -1.76 -3.22
H 0.64 -2.83 -2.99
H -1.38 -2.70 -1.10
H 0.31 -2.90 -0.61
H -0.67 0.58 -1.82
H 0.72 0.71 -0.74